## Geometry, calculated (isolated molecules, Å, at the energy minimum)

### C[C@H](N[C@]12CCN[C@@]1([C@H](N)CN)C2)C(F)(F)F, C10H19F3N4

Rotational constants (GHz): 0.653, 0.304, 0.249

36
C10H19F3N4
C 0.414 3.490 0.419
C 0.937 2.295 -0.368
N 0.589 1.003 0.198
C -0.590 0.396 -0.339
C -1.979 0.878 0.047
C -2.885 -0.295 -0.322
N -2.035 -1.484 -0.143
C -0.674 -1.096 -0.454
C 0.414 -2.006 0.056
N 0.393 -3.348 -0.529
C 0.364 -2.150 1.576
N 1.502 -2.848 2.159
C -0.448 -0.255 -1.696
C 2.449 2.359 -0.494
F 3.049 2.252 0.698
F 2.842 3.524 -1.032
F 2.926 1.387 -1.273
H -0.671 3.441 0.474
H 0.697 4.432 -0.047
H 0.811 3.476 1.434
H 0.560 2.322 -1.392
H 0.547 1.056 1.207
H -1.993 1.050 1.126
H -2.282 1.800 -0.450
H -3.227 -0.185 -1.355
H -3.766 -0.361 0.314
H -2.347 -2.232 -0.749
H 1.370 -1.548 -0.208
H -0.500 -3.791 -0.343
H 0.505 -3.305 -1.534
H 0.293 -1.160 2.031
H -0.550 -2.680 1.848
H 1.636 -3.714 1.651
H 2.343 -2.305 2.007
H -1.246 -0.143 -2.416
H 0.554 -0.256 -2.104

### C[C@H](N[C@@]12CCN[C@H]1CNC2)c1cnccc1O, C13H20N4O

Rotational constants (GHz): 0.824, 0.310, 0.278

38
C13H20N4O
C 0.172 -0.897 -2.666
C -0.422 -0.299 -1.393
N 0.692 0.100 -0.503
C 0.457 1.337 0.271
C -0.700 1.170 1.239
C -0.031 0.399 2.432
N 1.447 0.473 2.264
C 1.591 1.528 1.285
C 2.804 1.767 0.412
N 2.199 2.413 -0.789
C 0.729 2.546 -0.610
C -1.339 -1.303 -0.733
C -2.700 -1.310 -1.021
N -3.581 -2.202 -0.565
C -3.090 -3.155 0.234
C -1.760 -3.247 0.610
C -0.861 -2.305 0.122
O 0.435 -2.375 0.481
H 0.796 -0.164 -3.180
H -0.622 -1.214 -3.339
H 0.780 -1.769 -2.423
H -1.020 0.578 -1.667
H 1.490 0.290 -1.100
H -1.034 2.153 1.568
H -1.558 0.638 0.837
H -0.310 0.864 3.376
H -0.342 -0.643 2.466
H 1.764 -0.398 1.856
H 1.365 2.471 1.795
H 3.549 2.403 0.886
H 3.293 0.831 0.130
H 2.636 3.294 -1.009
H 0.237 2.514 -1.583
H 0.430 3.465 -0.098
H -3.101 -0.536 -1.668
H -3.805 -3.882 0.601
H -1.413 -4.029 1.270
H 0.822 -1.505 0.210

### C[C@H](N[C@H]1C[C@H](N(C)C)CN1)[C@@H]1N[C@@H]2CCCN[C@H]12, C14H29N5

Rotational constants (GHz): 0.536, 0.251, 0.187

48
C14H29N5
C -0.924 -2.397 2.652
C -0.461 -1.292 1.715
N 0.681 -1.737 0.910
C 0.316 -2.503 -0.283
C -0.285 -1.667 -1.416
C 0.951 -1.111 -2.118
N 0.700 -0.622 -3.462
C 1.935 -0.177 -4.083
C -0.255 0.471 -3.446
C 1.896 -2.317 -2.076
N 1.495 -3.099 -0.900
C -0.036 -0.078 2.505
N -1.107 0.615 3.291
C -0.414 1.903 2.973
C -1.251 3.142 2.740
C -1.914 3.159 1.366
C -0.895 2.776 0.307
N -0.465 1.404 0.558
C 0.312 1.247 1.779
H -1.747 -2.045 3.275
H -1.266 -3.270 2.098
H -0.102 -2.702 3.298
H -1.300 -0.984 1.078
H 1.221 -0.929 0.619
H -0.376 -3.278 0.045
H -0.823 -2.306 -2.120
H -0.967 -0.909 -1.036
H 1.387 -0.295 -1.505
H 1.724 0.183 -5.088
H 2.640 -1.002 -4.158
H 2.413 0.640 -3.517
H 0.096 1.321 -2.835
H -0.411 0.829 -4.462
H -1.211 0.135 -3.052
H 2.946 -2.029 -2.022
H 1.750 -2.897 -2.991
H 2.231 -3.185 -0.215
H 0.770 -0.351 3.192
H -1.944 0.582 2.711
H 0.301 2.084 3.778
H -1.987 3.231 3.541
H -0.592 4.011 2.815
H -2.739 2.445 1.320
H -2.324 4.149 1.163
H -0.060 3.494 0.326
H -1.338 2.813 -0.688
H 0.055 1.049 -0.233
H 1.373 1.496 1.654

### C[C@H](N[C@H]1C[C@@H](N(C)C)CN1)[C@H]1N[C@H]2CCCN[C@@H]12, C14H29N5

Rotational constants (GHz): 0.595, 0.222, 0.192

48
C14H29N5
C -1.353 2.725 -0.369
C -0.601 1.482 0.074
N -1.204 0.860 1.251
C -2.573 0.358 1.085
C -2.730 -0.809 0.100
C -2.617 -2.092 0.972
N -1.586 -3.063 0.617
C -1.932 -3.757 -0.610
C -0.244 -2.520 0.510
C -2.483 -1.563 2.406
N -3.066 -0.226 2.320
C 0.815 1.852 0.462
N 1.650 0.726 0.964
C 2.835 1.270 0.249
C 3.663 0.291 -0.566
C 4.098 1.022 -1.835
C 2.867 1.415 -2.682
N 1.618 1.527 -1.916
C 1.878 2.126 -0.621
H -2.341 2.488 -0.759
H -0.795 3.222 -1.163
H -1.469 3.411 0.471
H -0.561 0.782 -0.772
H -0.605 0.080 1.504
H -3.194 1.208 0.810
H -3.708 -0.763 -0.376
H -1.983 -0.776 -0.692
H -3.560 -2.633 0.904
H -1.944 -3.094 -1.489
H -1.206 -4.547 -0.796
H -2.917 -4.210 -0.510
H 0.073 -2.065 1.445
H -0.133 -1.769 -0.286
H 0.445 -3.336 0.293
H -3.033 -2.180 3.114
H -1.432 -1.564 2.720
H -2.818 0.356 3.109
H 0.772 2.685 1.172
H 1.746 0.700 1.971
H 3.473 1.892 0.885
H 4.523 -0.075 -0.006
H 3.045 -0.575 -0.814
H 4.652 1.918 -1.544
H 4.779 0.414 -2.431
H 2.697 0.674 -3.463
H 3.049 2.368 -3.181
H 1.257 0.594 -1.763
H 2.156 3.170 -0.764

### C[C@H](N[C@H]1C[C@@H](N(C)C)CN1)[C@@H]1N[C@H]2CCCN[C@@H]12, C14H29N5

Rotational constants (GHz): 0.724, 0.182, 0.158

48
C14H29N5
C 0.736 2.060 2.691
C 0.123 1.365 1.487
N 0.772 0.067 1.316
C 0.081 -0.880 0.476
C 0.837 -2.202 0.373
C -0.244 -3.283 0.127
N -0.226 -4.432 1.031
C 0.966 -5.233 0.833
C -0.379 -4.096 2.436
C -1.563 -2.500 0.211
N -1.225 -1.315 0.999
C 0.325 2.223 0.250
N -0.279 3.576 0.346
C -0.710 3.520 -1.067
C 0.225 4.117 -2.102
C -0.093 3.530 -3.482
C -0.352 2.005 -3.399
N 0.147 1.382 -2.173
C -0.507 1.985 -1.027
H 0.287 3.041 2.831
H 1.812 2.173 2.549
H 0.569 1.476 3.596
H -0.959 1.276 1.657
H 0.885 -0.360 2.230
H -0.018 -0.440 -0.523
H 1.592 -2.169 -0.409
H 1.351 -2.384 1.318
H -0.136 -3.701 -0.874
H 0.903 -6.130 1.448
H 1.038 -5.535 -0.211
H 1.892 -4.703 1.104
H -1.243 -3.453 2.580
H 0.497 -3.579 2.857
H -0.524 -5.017 2.999
H -2.347 -3.088 0.684
H -1.892 -2.243 -0.804
H -1.925 -0.593 0.890
H 1.397 2.231 0.015
H 0.372 4.321 0.561
H -1.731 3.875 -1.220
H 1.254 3.869 -1.826
H 0.157 5.206 -2.118
H 0.736 3.733 -4.160
H -0.970 4.026 -3.900
H -1.425 1.809 -3.433
H 0.087 1.494 -4.254
H 1.147 1.520 -2.102
H -1.441 1.459 -0.814

### C[C@H](N[C@@H]1CCCC[C@H]1C(=O)c1sncc1CCO)[C@@]1(O)CO1, C16H24N2O4S

Rotational constants (GHz): 0.298, 0.208, 0.171

47
C16H24N2O4S
C -2.346 2.979 -2.038
C -1.804 1.631 -1.592
N -1.240 1.763 -0.255
C -0.602 0.561 0.277
C -1.626 -0.535 0.569
C -2.605 -0.123 1.662
C -1.852 0.179 2.951
C -0.793 1.257 2.732
C 0.150 0.954 1.567
C 1.177 -0.113 1.886
O 1.092 -0.865 2.832
C 2.340 -0.207 0.954
S 3.016 1.159 0.172
N 4.208 0.335 -0.593
C 4.105 -0.946 -0.292
C 3.064 -1.327 0.595
C 2.746 -2.748 0.950
C 2.025 -3.438 -0.206
O 0.800 -2.801 -0.531
C -0.807 1.109 -2.610
O 0.336 1.888 -2.604
C -0.773 -0.281 -3.059
O -1.333 0.779 -3.875
H -3.116 3.310 -1.345
H -1.548 3.721 -2.055
H -2.769 2.908 -3.038
H -2.625 0.912 -1.560
H -0.551 2.505 -0.291
H 0.140 0.168 -0.435
H -1.087 -1.436 0.873
H -2.156 -0.796 -0.348
H -3.158 0.761 1.339
H -3.329 -0.922 1.826
H -2.543 0.512 3.727
H -1.373 -0.731 3.313
H -1.290 2.203 2.512
H -0.203 1.396 3.639
H 0.726 1.860 1.332
H 4.819 -1.635 -0.724
H 2.127 -2.779 1.842
H 3.672 -3.289 1.157
H 2.679 -3.481 -1.083
H 1.767 -4.456 0.073
H 0.999 -1.888 -0.758
H 0.877 1.640 -3.358
H -1.491 -1.004 -2.693
H 0.159 -0.689 -3.434